Bond strengths, calculated (isolated molecules, 298.15 K, machine-learned potential, ±0.6 kcal/mol)

**COc1cc(N)nc(C(N)=O)c1**

bond: radicals formed; bond dissociation enthalpy (kcal/mol)
C-O: [CH3] (methyl radical) + NC(=O)c1cc([O])cc(N)n1; 74.3
C-O: C[O] (methoxy radical) + NC(=O)c1c[c]cc(N)n1; 104.1
C-N: COc1c[c]nc(C(N)=O)c1 + [NH2] (amino radical); 105.8
C-C: COc1c[c]nc(N)c1 + N[C]=O; 100.4
C-N: COc1cc(N)nc([C]=O)c1 + [NH2] (amino radical); 104.7
C-H: [CH2]Oc1cc(N)nc(C(N)=O)c1 + [H] (hydrogen atom); 98.8
C-H: COc1[c]c(N)nc(C(N)=O)c1 + [H] (hydrogen atom); 114.5
N-H: COc1cc([NH])nc(C(N)=O)c1 + [H] (hydrogen atom); 96.1
N-H: COc1cc(N)nc(C([NH])=O)c1 + [H] (hydrogen atom); 115.9
C-H: COc1[c]c(C(N)=O)nc(N)c1 + [H] (hydrogen atom); 116.6

**COc1cc(N)nc(N(C)C)c1**

C-O: [CH3] (methyl radical) + CN(C)c1cc([O])cc(N)n1; 72.1
C-O: C[O] (methoxy radical) + CN(C)c1c[c]cc(N)n1; 102.9
C-N: COc1c[c]nc(N(C)C)c1 + [NH2] (amino radical); 104.0
C-N: COc1c[c]nc(N)c1 + C[N]C; 95.9
C-N: C[N]c1cc(OC)cc(N)n1 + [CH3] (methyl radical); 72.9
C-H: [CH2]Oc1cc(N)nc(N(C)C)c1 + [H] (hydrogen atom); 97.9
C-H: COc1[c]c(N)nc(N(C)C)c1 + [H] (hydrogen atom); 114.4
N-H: COc1cc([NH])nc(N(C)C)c1 + [H] (hydrogen atom); 94.5
C-H: [CH2]N(C)c1cc(OC)cc(N)n1 + [H] (hydrogen atom); 90.8
C-H: COc1[c]c(N(C)C)nc(N)c1 + [H] (hydrogen atom); 112.7

**COc1cc(O)nc(OC)c1**

C-O: [CH3] (methyl radical) + COc1cc([O])cc(O)n1; 74.3
C-O: C[O] (methoxy radical) + COc1c[c]cc(O)n1; 104.1
C-O: COc1c[c]nc(OC)c1 + [OH] (hydroxyl radical); 115.0
C-O: COc1c[c]nc(O)c1 + C[O] (methoxy radical); 104.9
C-O: COc1cc([O])nc(O)c1 + [CH3] (methyl radical); 70.1
C-H: [CH2]Oc1cc(O)nc(OC)c1 + [H] (hydrogen atom); 98.6
C-H: COc1[c]c(O)nc(OC)c1 + [H] (hydrogen atom); 116.5
O-H: COc1cc([O])nc(OC)c1 + [H] (hydrogen atom); 92.3
C-H: [CH2]Oc1cc(OC)cc(O)n1 + [H] (hydrogen atom); 98.4
C-H: COc1[c]c(OC)nc(O)c1 + [H] (hydrogen atom); 116.4

**COc1cc(OC(C)=O)nc(C(N)=O)c1**

C-O: [CH3] (methyl radical) + CC(=O)Oc1cc([O])cc(C(N)=O)n1; 75.0
C-O: C[O] (methoxy radical) + CC(=O)Oc1c[c]cc(C(N)=O)n1; 104.8
C-O: COc1c[c]nc(C(N)=O)c1 + CC([O])=O; 99.2
C-O: COc1cc([O])nc(C(N)=O)c1 + C[C]=O (acetyl radical); 80.9
C-C: COc1cc(O[C]=O)nc(C(N)=O)c1 + [CH3] (methyl radical); 92.5
C-C: COc1c[c]nc(OC(C)=O)c1 + N[C]=O; 101.2
C-N: COc1cc([C]=O)nc(OC(C)=O)c1 + [NH2] (amino radical); 105.6
C-H: [CH2]Oc1cc(OC(C)=O)nc(C(N)=O)c1 + [H] (hydrogen atom); 99.2
C-H: COc1[c]c(OC(C)=O)nc(C(N)=O)c1 + [H] (hydrogen atom); 114.0
C-H: [CH2]C(=O)Oc1cc(OC)cc(C(N)=O)n1 + [H] (hydrogen atom); 98.9
N-H: COc1cc(OC(C)=O)nc(C([NH])=O)c1 + [H] (hydrogen atom); 116.4
C-H: COc1[c]c(C(N)=O)nc(OC(C)=O)c1 + [H] (hydrogen atom); 116.4

**COc1cc([N+](=O)[O-])cc(N(C)C)n1**

C-O: [CH3] (methyl radical) + CN(C)c1cc([N+](=O)[O-])cc([O])n1; 71.3
C-O: C[O] (methoxy radical) + CN(C)c1cc([N+](=O)[O-])c[c]n1; 104.6
C-N: COc1cc([N+](=O)[O-])c[c]n1 + C[N]C; 99.1
C-N: C[N]c1cc([N+](=O)[O-])cc(OC)n1 + [CH3] (methyl radical); 74.6
C-H: [CH2]Oc1cc([N+](=O)[O-])cc(N(C)C)n1 + [H] (hydrogen atom); 98.5
C-H: COc1[c]c([N+](=O)[O-])cc(N(C)C)n1 + [H] (hydrogen atom); 118.8
C-H: COc1cc([N+](=O)[O-])[c]c(N(C)C)n1 + [H] (hydrogen atom); 115.7
C-H: [CH2]N(C)c1cc([N+](=O)[O-])cc(OC)n1 + [H] (hydrogen atom); 90.7
C-N: COc1c[c]cc(N(C)C)n1 + O=[N+][O-]; 72.2

**CS(=O)(=O)c1cc(Br)cc(Br)n1**

C-S: [CH3] (methyl radical) + O=[S](=O)c1cc(Br)cc(Br)n1; 73.9
C-S: C[S](=O)=O + Brc1c[c]nc(Br)c1; 75.9
C-Br: CS(=O)(=O)c1c[c]cc(Br)n1 + [Br] (bromine atom); 80.6
C-Br: CS(=O)(=O)c1cc(Br)c[c]n1 + [Br] (bromine atom); 77.6
C-H: [CH2]S(=O)(=O)c1cc(Br)cc(Br)n1 + [H] (hydrogen atom); 104.9
C-H: CS(=O)(=O)c1[c]c(Br)cc(Br)n1 + [H] (hydrogen atom); 117.9
C-H: CS(=O)(=O)c1cc(Br)[c]c(Br)n1 + [H] (hydrogen atom); 116.2

**CS(=O)(=O)c1cc(C(N)=O)cc(S)n1**

C-S: [CH3] (methyl radical) + NC(=O)c1cc(S)nc([S](=O)=O)c1; 73.4
C-S: C[S](=O)=O + NC(=O)c1c[c]nc(S)c1; 77.1
C-C: CS(=O)(=O)c1c[c]cc(S)n1 + N[C]=O; 99.6
C-N: CS(=O)(=O)c1cc([C]=O)cc(S)n1 + [NH2] (amino radical); 101.2
C-S: CS(=O)(=O)c1cc(C(N)=O)c[c]n1 + [SH] (sulfanyl radical); 86.3
C-H: [CH2]S(=O)(=O)c1cc(C(N)=O)cc(S)n1 + [H] (hydrogen atom); 104.9
C-H: CS(=O)(=O)c1[c]c(C(N)=O)cc(S)n1 + [H] (hydrogen atom); 114.8
N-H: CS(=O)(=O)c1cc(C([NH])=O)cc(S)n1 + [H] (hydrogen atom); 112.5
C-H: CS(=O)(=O)c1cc(C(N)=O)[c]c(S)n1 + [H] (hydrogen atom); 113.9
S-H: CS(=O)(=O)c1cc(C(N)=O)cc([S])n1 + [H] (hydrogen atom); 87.4

**CS(=O)(=O)c1cc(C=O)cc([N+](=O)[O-])n1**

C-S: [CH3] (methyl radical) + O=Cc1cc([N+](=O)[O-])nc([S](=O)=O)c1; 74.9
C-S: C[S](=O)=O + O=Cc1c[c]nc([N+](=O)[O-])c1; 75.9
C-C: CS(=O)(=O)c1c[c]cc([N+](=O)[O-])n1 + [CH]=O (formyl radical); 95.8
C-H: [CH2]S(=O)(=O)c1cc(C=O)cc([N+](=O)[O-])n1 + [H] (hydrogen atom); 105.2
C-H: CS(=O)(=O)c1[c]c(C=O)cc([N+](=O)[O-])n1 + [H] (hydrogen atom); 117.4
C-H: CS(=O)(=O)c1cc([C]=O)cc([N+](=O)[O-])n1 + [H] (hydrogen atom); 92.5
C-H: CS(=O)(=O)c1cc(C=O)[c]c([N+](=O)[O-])n1 + [H] (hydrogen atom); 116.9
C-N: CS(=O)(=O)c1cc(C=O)c[c]n1 + O=[N+][O-]; 65.3